## Calculated geometry (isolated molecules, Å, at the energy minimum)

### C=C[C@@H](CC)C[C@@H](C=C)c1ccccc1, C15H20

35
C15H20
H -0.4434 -3.8796 1.6511
C 0.6531 -0.6865 1.2686
H -3.1319 2.7981 -1.8843
H 0.1318 0.9400 2.5673
C 2.6200 0.8112 1.1339
H -1.3208 -0.4245 4.0208
H -1.7961 -1.6322 -2.3356
C 1.5032 0.1700 0.3518
C -0.5187 0.5789 -1.2041
H -1.1533 0.0168 -0.5117
H 1.9746 -0.5064 -0.3671
H 0.2400 1.9065 0.2970
H 0.6072 -1.1343 -1.8646
C -1.1846 -1.0608 -3.0351
H -0.8429 2.3082 -2.5316
H -1.6166 -2.8404 3.5671
H -3.1162 1.3752 -0.7037
C 2.8847 2.1145 1.2186
H 0.9950 -2.5072 0.1907
C -0.0025 -0.1141 2.3601
C -0.8175 -0.8828 3.1809
H 0.5759 0.1881 -3.0121
C 0.6482 1.1837 -0.4137
C 0.4869 -2.0482 1.0295
H 3.2500 0.1148 1.6775
H -1.8336 -0.3362 -3.5241
H 3.7166 2.4679 1.8104
C -2.5950 1.9710 -1.4420
C -0.9830 -2.2419 2.9281
C -1.3389 1.6914 -1.7858
C -0.3257 -2.8240 1.8520
H 1.2902 1.7449 -1.0994
H 2.2932 2.8593 0.7056
H -0.8094 -1.7475 -3.7928
C -0.0403 -0.3738 -2.3033

Rotational constants (GHz): 0.663, 0.449, 0.357

### C=CCOC(=O)CC(N)=O, C6H9NO3

19
C6H9NO3
H 0.3031 -2.6608 0.9005
H -2.3736 -1.4089 0.3088
O -1.4398 -3.2838 -1.6412
H 0.2352 -4.1493 -0.0129
H 1.1988 3.9910 -0.6096
N -0.1433 -3.2484 0.2159
H 2.8138 3.1688 -0.9664
O 0.2761 -0.6846 1.1781
O -0.7785 0.9017 -0.0038
C 1.8224 3.1092 -0.5424
H 2.0143 1.1203 0.1118
C 0.0325 1.8974 0.6661
C -1.5048 -1.2963 -0.3448
C -1.0065 -2.7000 -0.6671
H -0.5210 2.8241 0.5477
H -1.8541 -0.8475 -1.2686
C 1.3855 1.9988 0.0473
C -0.5570 -0.3626 0.3613
H 0.0970 1.6310 1.7192

Rotational constants (GHz): 3.203, 0.583, 0.570

### C=C[C@@H](CN)O/C=C/CF, C7H12FNO

22
C7H12FNO
C -0.3290 2.2780 -0.3578
H -1.0872 -0.2027 0.1753
H 1.9311 -2.1006 0.4602
C -0.4797 -0.1873 -0.7357
C 1.2273 -1.2798 0.5088
C 1.9721 -0.8221 2.7868
H -2.2951 1.1795 -2.2054
C -1.3485 -0.6056 -1.9248
H 2.7146 -1.5855 2.5567
N -2.5373 0.2002 -2.1299
H 0.9233 1.2124 -1.6683
O 0.5369 -1.1867 -0.6466
H -3.1685 0.1110 -1.3452
H -1.6443 -1.6425 -1.7721
C 1.1272 -0.5222 1.6054
H -1.1270 2.2434 0.3731
H 0.0938 3.2458 -0.5847
H 2.4752 0.0660 3.1666
H -0.7359 -0.5753 -2.8267
H 0.4454 0.3117 1.6692
C 0.1169 1.1688 -0.9440
F 1.1888 -1.3064 3.8392

Rotational constants (GHz): 2.338, 0.576, 0.531

### C=C[C@@H](CN)O/C=C\CF, C7H12FNO

22
C7H12FNO
C 0.4793 1.0586 0.4301
C -0.8388 -2.8611 -0.7802
C 0.7698 -0.9643 -0.7295
H 1.7024 -0.4973 -1.0229
F -0.5687 -3.9825 0.0091
H 1.5445 0.9607 0.6760
H -0.8414 0.8720 -1.9906
H 0.0310 2.5021 1.9437
H -0.3241 -0.3249 2.5972
C -0.3765 1.8284 -1.7984
C 0.3075 2.0521 -0.6787
H 0.8637 0.6369 3.1522
H 1.1286 -2.7071 -1.7863
H -0.4813 2.5998 -2.5466
H -1.4852 -2.2025 -0.2053
H -1.3350 1.5256 1.4334
C 0.4297 -2.1833 -1.1513
H 0.7673 3.0191 -0.5068
O -0.0266 -0.2275 0.0852
C -0.2746 1.4878 1.6857
H -1.3728 -3.2227 -1.6581
N -0.0987 0.6301 2.8421

Rotational constants (GHz): 1.756, 0.733, 0.563